**Bond lengths and angles (calculated, isolated molecules, atoms numbered as in the SMILES, hydrogens last)**

**C=CO[C@H](/C=C/Oc1ccccc1)SC**

bond	length (Å)
C1=C2	1.331
C2-O3	1.361
O3-C4	1.412
C4-C5	1.491
C5=C6	1.329
C6-O7	1.368
O7-C8	1.373
C8:C9	1.390
C9:C10	1.393
C10:C11	1.388
C11:C12	1.393
C12:C13	1.387
C4-S14	1.823
S14-C15	1.801
C13:C8	1.391
C1-H16	1.078
C1-H17	1.077
C2-H18	1.080
C4-H19	1.093
C5-H20	1.081
C6-H21	1.081
C9-H22	1.080
C10-H23	1.081
C11-H24	1.080
C12-H25	1.081
C13-H26	1.080
C15-H27	1.087
C15-H28	1.087
C15-H29	1.087

angle	value (degrees)
C1-C2-O3	128.5
C2-O3-C4	117.8
O3-C4-C5	108.6
O3-C4-S14	113.0
C5-C4-S14	111.3
C4-C5-C6	123.5
C5-C6-O7	120.3
C6-O7-C8	117.2
O7-C8-C9	123.0
O7-C8-C13	116.2
C9-C8-C13	120.8
C8-C9-C10	119.1
C9-C10-C11	120.7
C10-C11-C12	119.5

**C=CO[C@H](/C=C\Oc1ccccc1)SC**

bond	length (Å)
C1=C2	1.334
C2-O3	1.360
O3-C4	1.427
C4-C5	1.493
C5=C6	1.330
C6-O7	1.366
O7-C8	1.376
C8:C9	1.390
C9:C10	1.387
C10:C11	1.393
C11:C12	1.388
C12:C13	1.393
C4-S14	1.800
S14-C15	1.801
C13:C8	1.389
C1-H16	1.078
C1-H17	1.078
C2-H18	1.081
C4-H19	1.091
C5-H20	1.081
C6-H21	1.082
C9-H22	1.080
C10-H23	1.081
C11-H24	1.080
C12-H25	1.081
C13-H26	1.080
C15-H27	1.086
C15-H28	1.088
C15-H29	1.087

angle	value (degrees)
C1-C2-O3	128.5
C2-O3-C4	116.5
O3-C4-C5	111.3
O3-C4-S14	107.9
C5-C4-S14	108.3
C4-C5-C6	124.2
C5-C6-O7	121.3
C6-O7-C8	117.4
O7-C8-C9	116.4
O7-C8-C13	122.5
C9-C8-C13	121.0
C8-C9-C10	119.3
C9-C10-C11	120.4
C10-C11-C12	119.6

**CS(=O)(=O)CO/C=C/Br**

bond	length (Å)
C1-S2	1.763
S2=O3	1.434
S2=O4	1.432
S2-C5	1.797
C5-O6	1.400
O6-C7	1.374
C7=C8	1.328
C8-Br9	1.874
C1-H10	1.087
C1-H11	1.086
C1-H12	1.086
C5-H13	1.092
C5-H14	1.087
C7-H15	1.081
C8-H16	1.078

angle	value (degrees)
C1-S2-O3	108.1
C1-S2-O4	109.4
C1-S2-C5	103.2
O3-S2-O4	120.7
O3-S2-C5	107.8
O4-S2-C5	106.2
S2-C5-O6	112.6
C5-O6-C7	115.5
O6-C7-C8	119.0
C7-C8-Br9	120.8

**CS(=O)(=O)CO/C=C\Br**

bond	length (Å)
C1-S2	1.763
S2=O3	1.433
S2=O4	1.434
S2-C5	1.797
C5-O6	1.399
O6-C7	1.363
C7=C8	1.327
C8-Br9	1.874
C1-H10	1.087
C1-H11	1.086
C1-H12	1.087
C5-H13	1.093
C5-H14	1.087
C7-H15	1.082
C8-H16	1.075

angle	value (degrees)
C1-S2-O3	109.7
C1-S2-O4	108.2
C1-S2-C5	103.0
O3-S2-O4	120.7
O3-S2-C5	106.5
O4-S2-C5	107.3
S2-C5-O6	112.0
C5-O6-C7	116.0
O6-C7-C8	121.7
C7-C8-Br9	122.4